Conformers of CC[C@@H](c1ccncn1)[C@@H](CC[P@](C)c1ccccc1)OC, calculated (isolated molecules, atoms numbered as in the SMILES, hydrogens last, ±0.4 kJ/mol)

conformer: shape | energy above the lowest (kJ/mol)
1: C1-C2-C3-C4 66°; C2-C3-C4-C5 31°; C2-C3-C10-C11 -52°; C3-C10-C11-C12 -174°; C10-C11-C12-P13 57° | 0.0
2: C1-C2-C3-C4 56°; C2-C3-C4-C5 63°; C2-C3-C10-C11 65°; C3-C10-C11-C12 177°; C10-C11-C12-P13 179° | 13.6
3: C1-C2-C3-C4 174°; C2-C3-C4-C5 62°; C2-C3-C10-C11 174°; C3-C10-C11-C12 70°; C10-C11-C12-P13 164° | 15.3
4: C1-C2-C3-C4 71°; C2-C3-C4-C5 -163°; C2-C3-C10-C11 -52°; C3-C10-C11-C12 -73°; C10-C11-C12-P13 -60° | 15.8
5: C1-C2-C3-C4 60°; C2-C3-C4-C5 58°; C2-C3-C10-C11 180°; C3-C10-C11-C12 -175°; C10-C11-C12-P13 -176° | 16.7